**Bond lengths and angles (calculated, gas phase, atoms numbered as in the SMILES, hydrogens last)**

CC(C)/C=C/C=C\C=C/c1ccc(N)cc1:

bond,length (Å)
C1-C2,1.528
C2-C3,1.528
C2-C4,1.497
C4=C5,1.342
C5-C6,1.449
C6=C7,1.352
C7-C8,1.448
C8=C9,1.350
C9-C10,1.466
C10:C11,1.399
C11:C12,1.387
C12:C13,1.396
C13-N14,1.396
C13:C15,1.397
C15:C16,1.385
C16:C10,1.399

angle,value (degrees)
C1-C2-C3,110.3
C1-C2-C4,110.5
C3-C2-C4,110.7
C2-C4-C5,124.9
C4-C5-C6,123.2
C5-C6-C7,126.3
C6-C7-C8,125.4
C7-C8-C9,126.3
C8-C9-C10,127.9
C9-C10-C11,123.2
C9-C10-C16,119.3
C11-C10-C16,117.4
C10-C11-C12,121.3
C11-C12-C13,120.7

CC(C)/C=C/C=C/C=C/c1ccccc1:

bond,length (Å)
C1-C2,1.528
C2-C3,1.528
C2-C4,1.497
C4=C5,1.341
C5-C6,1.446
C6=C7,1.349
C7-C8,1.442
C8=C9,1.347
C9-C10,1.461
C10:C11,1.401
C11:C12,1.387
C12:C13,1.393
C13:C14,1.389
C14:C15,1.390
C15:C10,1.399

angle,value (degrees)
C1-C2-C3,110.4
C1-C2-C4,110.4
C3-C2-C4,110.7
C2-C4-C5,124.9
C4-C5-C6,124.1
C5-C6-C7,123.6
C6-C7-C8,124.1
C7-C8-C9,122.9
C8-C9-C10,126.9
C9-C10-C11,123.2
C9-C10-C15,118.7
C11-C10-C15,118.1
C10-C11-C12,120.7
C11-C12-C13,120.5

CC(C)/C=C/C=C/C=C\c1ccccc1:

bond,length (Å)
C1-C2,1.528
C2-C3,1.528
C2-C4,1.497
C4=C5,1.341
C5-C6,1.447
C6=C7,1.349
C7-C8,1.446
C8=C9,1.349
C9-C10,1.470
C10:C11,1.399
C11:C12,1.390
C12:C13,1.390
C13:C14,1.391
C14:C15,1.388
C15:C10,1.399

angle,value (degrees)
C1-C2-C3,110.3
C1-C2-C4,110.5
C3-C2-C4,110.5
C2-C4-C5,125.1
C4-C5-C6,123.8
C5-C6-C7,123.8
C6-C7-C8,122.8
C7-C8-C9,127.0
C8-C9-C10,127.1
C9-C10-C11,122.5
C9-C10-C15,119.2
C11-C10-C15,118.3
C10-C11-C12,120.7
C11-C12-C13,120.3